# Geometry (computed, isolated molecules, Å, at the energy minimum)

## NC(=O)CCCCCO, C6H13NO2

22
NC(=O)CCCCCO
C 1.341 0.764 -0.476
C -0.086 0.636 -1.000
O -0.138 -1.551 1.329
H -0.148 1.118 -1.978
H -3.256 1.125 0.326
O -2.575 -0.753 -0.217
C 0.983 -1.312 0.906
H 2.634 0.050 1.105
C -2.532 0.657 -0.349
C 1.566 0.082 0.885
H -0.313 -0.418 -1.165
H -1.967 -1.014 0.484
C -1.148 1.222 -0.075
H 2.025 0.331 -1.208
H 1.393 -3.211 0.299
H -2.841 0.880 -1.371
N 1.768 -2.284 0.382
H 1.079 0.638 1.681
H -1.178 2.311 -0.166
H 2.679 -2.085 0.017
H 1.617 1.816 -0.375
H -0.906 0.999 0.966

Rotational constants (GHz): 2.310, 1.126, 0.874

## NC(=O)CCCCF, C5H10FNO

18
NC(=O)CCCCF
C 0.948 1.016 -0.085
H 2.924 0.191 -0.350
O -2.529 0.304 -1.066
H -0.907 1.834 0.607
H 1.417 2.001 -0.022
H 0.076 1.122 1.875
H -0.325 -1.927 -1.065
C -1.103 -0.286 0.761
F 1.606 -1.293 -0.089
C -1.678 -0.449 -0.630
H -1.948 -0.201 1.442
H -0.519 -1.159 1.047
H 0.639 0.888 -1.125
C -0.261 0.989 0.845
C 2.023 0.006 0.232
H 2.272 0.001 1.293
H -1.454 -1.549 -2.317
N -1.182 -1.490 -1.352

Rotational constants (GHz): 3.078, 1.425, 1.149

## NC(=O)CCCc1cccs1, C8H11NOS

22
NC(=O)CCCc1cccs1
H -2.652 2.429 0.237
H 0.073 0.886 -2.015
H -1.032 -0.616 0.934
C -1.155 1.508 1.262
H 0.467 -3.395 -2.631
H -1.105 -0.108 2.614
H 1.191 0.791 2.484
H 2.626 0.291 0.539
H 1.343 1.416 0.134
H -2.683 0.702 0.132
C 0.364 -0.136 -1.820
C 1.546 0.381 0.409
C 0.054 -1.234 -2.671
C 1.087 -0.493 -0.716
C -0.663 0.126 1.644
N -2.302 1.536 0.532
H -0.498 -1.151 -3.594
C 0.543 -2.415 -2.193
S 1.381 -2.191 -0.714
C 0.854 0.070 1.740
H 1.147 -0.924 2.082
O -0.587 2.526 1.613

Rotational constants (GHz): 1.806, 0.598, 0.518

## NCCCC(=O)O, C4H9NO2

16
NCCCC(=O)O
H 0.170 1.078 -2.315
H -1.401 -1.052 2.825
O -0.770 0.865 1.812
O -0.686 -1.328 2.239
N -1.288 0.067 -1.100
H 0.817 1.536 -0.005
C 1.018 0.547 -0.420
H 1.774 -0.475 1.330
C -0.276 -0.214 1.602
C 0.888 -0.485 0.690
H -1.915 -0.112 -1.872
H -1.622 0.895 -0.623
H 0.790 -1.495 0.295
H 2.041 0.556 -0.795
H 0.386 -0.653 -2.079
C 0.076 0.269 -1.582

Rotational constants (GHz): 4.244, 1.816, 1.652

## NCCCC=O, C4H9NO

15
NCCCC=O
H 1.619 0.738 0.251
H 1.495 -1.127 -1.259
H -0.251 1.041 2.015
H 0.133 -0.068 -1.590
H 1.207 -0.694 1.184
N -0.433 -1.812 -0.613
C -0.399 0.708 0.983
H -1.253 0.026 1.007
C -0.809 1.922 0.201
H -1.728 2.423 0.557
C 0.549 -0.753 -0.853
H -0.014 -2.563 -0.081
H -0.738 -2.215 -1.488
C 0.832 0.007 0.435
O -0.209 2.366 -0.749

Rotational constants (GHz): 6.406, 2.107, 1.985

## NCCCCB(O)O, C4H12BNO2

20
NCCCCB(O)O
H 0.134 -0.114 2.040
H 2.543 0.059 1.276
N 3.165 -0.040 -0.702
H -1.453 -1.599 0.772
H -3.444 -1.609 -0.736
C -0.219 0.153 1.041
C -1.570 -0.510 0.773
H 2.894 0.303 -1.614
O -1.981 1.166 -1.093
H 0.956 -1.330 0.004
H 2.067 1.478 0.350
O -3.277 -0.770 -1.163
H -0.343 1.238 1.029
B -2.296 -0.041 -0.543
H -2.255 -0.295 1.601
C 0.836 -0.244 0.019
C 2.187 0.389 0.298
H 0.503 0.054 -0.980
H 4.072 0.360 -0.504
H -2.518 1.350 -1.867

Rotational constants (GHz): 3.993, 0.808, 0.762